## Calculated geometry (isolated molecules, Å, at the energy minimum)

### C=NC(=O)COC(C)=O, C5H7NO3

16
C5H7NO3
C -0.8328 1.0890 -0.5920
H -2.7765 0.7512 -1.3349
H -2.5165 2.3745 -0.6638
O -0.4892 1.3263 0.5371
H 2.3538 -1.7073 3.0070
H -1.8567 1.9288 -2.2637
O -0.1116 0.3055 -1.4243
O -0.4745 -1.7635 0.3358
H 0.6474 -0.9878 2.7496
N 1.7037 -1.6198 1.0870
C 1.5529 -1.4275 2.3331
H 1.5687 -0.7949 -1.5934
C 1.0239 -0.2736 -0.8099
C 0.6195 -1.2699 0.2584
H 1.6650 0.4870 -0.3680
C -2.0769 1.5818 -1.2579

Rotational constants (GHz): 3.651, 1.023, 0.971

### C=C([C@]1(C)CC[C@](O)(C(C)(C)Br)C1)[Si](C)(C)C, C14H27BrOSi

44
C14H27BrOSi
C -1.4732 0.0040 1.1583
H 1.5209 1.1966 -2.6924
C -1.0517 -0.0787 -0.3015
C 0.4497 0.2057 -0.4900
H -2.9501 1.5159 3.6357
H 1.9987 -2.3907 -3.5133
H -0.8222 -1.0300 -3.0134
C -0.2732 -1.4263 -2.1612
H 1.0490 0.0290 3.2068
H -2.6699 -0.8455 2.6909
C 2.6605 -1.5822 -3.1987
H -1.8065 1.9171 -0.7297
H -1.9757 3.3127 1.2628
C -1.1543 -1.4848 -0.9137
H 0.1006 -2.4068 -2.4483
H -2.7156 -1.7235 1.0798
C -2.3254 -0.8997 1.6666
H 0.6933 1.2681 -0.4686
C -1.8940 1.3676 3.8629
H -1.6006 0.9196 -2.1615
H 2.6030 -0.7859 -3.9339
C 0.9282 1.0417 2.8186
C 2.3753 -2.2073 -0.7958
H 0.9994 -0.2705 0.3209
H -1.5730 2.1851 4.5112
C 2.2400 -1.0962 -1.8222
H -0.6028 3.8050 2.2531
H -1.7954 0.4418 4.4307
H -2.9551 0.6190 -1.0533
C 0.8543 -0.4138 -1.8417
H -0.7555 -2.2125 -0.2023
Si -0.8475 1.3592 2.3136
H -2.1787 -1.7751 -1.1473
H 3.3737 -2.6362 -0.8512
H 3.6774 -1.9669 -3.1628
C -1.9044 0.9040 -1.1161
O 0.8189 0.5626 -2.8776
H 2.2115 -1.8605 0.2207
H 1.6307 1.1750 1.9962
H 1.6540 -2.9964 -1.0155
Br 3.5565 0.3152 -1.3070
H 1.2118 1.7367 3.6118
C -0.9507 3.0589 1.5356
H -0.3317 3.1489 0.6426

Rotational constants (GHz): 0.527, 0.210, 0.181

### CN(c1ncccc1C(=O)N1CCC[C@H](NN)C1)[C@H]1CC[C@H](Cl)N1, C16H25ClN6O

49
C16H25ClN6O
C -1.6869 -0.8073 -1.6724
H 0.4138 -1.6397 -3.3378
C 2.1919 -1.2938 -0.4770
N 1.5585 1.6200 1.2886
C 1.2668 0.1926 1.2487
H -4.0502 0.5720 -2.1366
H 3.5345 -1.6464 2.0497
H 4.4144 -0.7759 0.7994
C 0.9529 2.2059 2.3809
H -0.6889 2.3347 -2.3404
C 1.0846 1.1779 3.4859
H 1.5903 -0.9224 3.1114
C -2.8250 -0.4702 -0.7137
H -1.8412 1.3809 -3.2931
H 1.2768 3.2172 2.5883
H -3.5164 -1.3134 -0.7047
H -3.4404 0.7737 1.8278
H -4.3468 1.0319 -0.4687
H 0.3819 -0.0187 0.6512
H -1.6590 0.4260 0.6971
N 3.0309 -2.3301 -0.6055
C 0.5374 0.3355 -1.5868
N -2.2771 -0.3780 0.6379
C -3.5600 0.7871 -1.1821
H -0.0868 -0.5104 2.7792
N 2.3481 -0.5545 0.6667
H -2.1784 2.2612 -0.3973
N -0.7974 0.3340 -1.8406
H 3.6410 -3.9307 -1.7258
C 1.1289 -1.8583 -2.5549
H 0.3499 1.3128 4.2724
H 1.5226 2.0782 0.3868
N -3.3399 -0.2070 1.5867
C 0.9367 -0.1454 2.7255
H -2.1081 -1.0815 -2.6454
H 2.0825 1.2799 3.9147
H -1.1251 -1.6492 -1.2811
C -2.5910 1.9519 -1.3595
H 1.9118 -3.6389 -3.4983
H -3.0561 -0.6839 2.4312
H 3.6479 0.1332 2.1110
H -3.1072 2.8176 -1.7760
C 3.5512 -0.7307 1.4562
C -1.4489 1.5622 -2.2861
C 1.2323 -0.9882 -1.4799
C 1.9691 -2.9602 -2.6617
Cl -0.9414 2.4953 2.1287
O 1.1924 1.3748 -1.5285
C 2.9231 -3.1219 -1.6723

Rotational constants (GHz): 0.283, 0.224, 0.155